**Vibrations, calculated (gas phase, harmonic)**

OB(O)c1ccc2c(OC(F)(F)F)ncnc2n1, C8H5BF3N3O3

Harmonic vibrations (cm^-1): 31, 56, 75, 83, 87, 145, 152, 195, 224, 257, 304, 346, 384, 422, 453, 469, 494, 521, 546, 561, 570, 618, 631, 636, 661, 698, 713, 714, 745, 805, 841, 869, 872, 911, 949, 988, 1011, 1025, 1063, 1091, 1153, 1169, 1188, 1224, 1268, 1271, 1298, 1319, 1363, 1394, 1421, 1431, 1461, 1484, 1527, 1587, 1644, 1663, 3202, 3204, 3218, 3754, 3857
Zero-point energy: 3.987 eV
Entropy at 298.15 K (vibrations below 60 cm^-1 counted as 60): 506.2 J/(mol K)
Rotational constants (GHz): 1.106, 0.199, 0.174

OB(O)c1ccc2cc(F)c(F)cc2n1, C9H6BF2NO2

Harmonic vibrations (cm^-1): 62, 66, 110, 131, 172, 270, 273, 286, 292, 348, 405, 436, 438, 478, 494, 521, 558, 606, 622, 651, 687, 698, 718, 750, 765, 799, 842, 862, 885, 900, 960, 1001, 1022, 1062, 1130, 1163, 1169, 1201, 1237, 1272, 1303, 1363, 1401, 1419, 1441, 1476, 1527, 1558, 1605, 1646, 1686, 3182, 3205, 3210, 3224, 3764, 3862
Zero-point energy: 3.919 eV
Entropy at 298.15 K (vibrations below 60 cm^-1 counted as 60): 452.3 J/(mol K)
Rotational constants (GHz): 1.599, 0.306, 0.257

OB(O)c1ccc2cnccc2c1, C9H8BNO2

Harmonic vibrations (cm^-1): 49, 81, 129, 180, 225, 294, 322, 384, 422, 455, 459, 490, 516, 534, 554, 629, 637, 676, 706, 796, 799, 815, 850, 876, 934, 951, 952, 964, 988, 999, 1016, 1055, 1114, 1154, 1187, 1231, 1278, 1291, 1350, 1370, 1391, 1407, 1424, 1437, 1506, 1530, 1613, 1626, 1677, 3146, 3177, 3180, 3181, 3199, 3200, 3878, 3883
Zero-point energy: 4.350 eV
Entropy at 298.15 K (vibrations below 60 cm^-1 counted as 60): 419.2 J/(mol K)
Rotational constants (GHz): 2.203, 0.463, 0.382

OB(O)c1ccc2nccnc2c1, C8H7BN2O2

Harmonic vibrations (cm^-1): 49, 82, 131, 178, 225, 295, 343, 405, 423, 465, 467, 497, 527, 549, 552, 611, 637, 678, 709, 780, 813, 851, 888, 904, 942, 952, 970, 989, 1003, 1014, 1040, 1105, 1152, 1197, 1234, 1285, 1316, 1367, 1387, 1405, 1412, 1454, 1478, 1538, 1604, 1608, 1663, 3163, 3180, 3192, 3200, 3209, 3880, 3884
Zero-point energy: 4.022 eV
Entropy at 298.15 K (vibrations below 60 cm^-1 counted as 60): 416.9 J/(mol K)
Rotational constants (GHz): 2.185, 0.478, 0.392

OB(O)c1cccc(Cc2ncc[nH]2)c1, C10H11BN2O2

Harmonic vibrations (cm^-1): 10, 26, 31, 65, 133, 136, 213, 248, 283, 340, 348, 410, 450, 481, 502, 532, 545, 580, 608, 645, 675, 687, 712, 721, 738, 761, 822, 870, 886, 929, 933, 936, 951, 988, 1000, 1003, 1017, 1032, 1100, 1108, 1134, 1137, 1166, 1186, 1198, 1235, 1285, 1307, 1329, 1350, 1385, 1402, 1418, 1465, 1474, 1489, 1521, 1527, 1592, 1632, 1652, 3047, 3112, 3151, 3170, 3174, 3198, 3260, 3287, 3657, 3859, 3894
Zero-point energy: 5.589 eV
Entropy at 298.15 K (vibrations below 60 cm^-1 counted as 60): 479.7 J/(mol K)
Rotational constants (GHz): 1.315, 0.296, 0.270

OB(O)c1cccc(Cl)c1, C6H6BClO2

Harmonic vibrations (cm^-1): 19, 126, 133, 195, 276, 335, 401, 411, 459, 468, 496, 534, 586, 672, 683, 714, 809, 810, 894, 942, 994, 1006, 1015, 1032, 1102, 1124, 1150, 1189, 1288, 1341, 1386, 1405, 1456, 1517, 1613, 1644, 3172, 3192, 3207, 3216, 3860, 3899
Zero-point energy: 3.147 eV
Entropy at 298.15 K (vibrations below 60 cm^-1 counted as 60): 394.6 J/(mol K)
Rotational constants (GHz): 2.182, 0.663, 0.508